Computed enthalpies of isomers (gas phase, 298.15 K, ±0.2 kcal/mol)

**C9H13NO**

isomer: enthalpy above the lowest of these (kcal/mol)
N#C[C@@H](C[C@H]1CO1)C1CCC1: 0.0
N#C[C@@H](C[C@@H]1CO1)C1CCC1: 0.2

**C3H9NOSSi**

C[S@@](=O)/C=N/C[SiH3]: 0.0
C[S@@](=O)/C=N\C[SiH3]: 1.9

**C8H14N2O2**

C[C@@]1([N+](=O)[O-])CCC[C@]2(N)C[C@@H]21: 0.0
C[C@@]1([N+](=O)[O-])CCC[C@@]2(N)C[C@H]21: 0.4
C[C@@]1([N+](=O)[O-])CCC[C@@]2(N)C[C@@H]21: 32.8
C[C@@]1([N+](=O)[O-])CCC[C@]2(N)C[C@H]21: 32.9

**C11H21N3O2**

C[C@@](C/C=N\O)(CC(N)=O)[C@H]1CCCCN1: 0.0
C[C@@](C/C=N/O)(CC(N)=O)[C@H]1CCCCN1: 0.6
C[C@@](C/C=N/O)(CC(N)=O)[C@@H]1CCCCN1: 0.7
C[C@@](C/C=N\O)(CC(N)=O)[C@@H]1CCCCN1: 1.9